## Deprotonation enthalpy by substituent, calculated (isolated molecules, 298.15 K, machine-learned potential, ±0.02 eV)

substituent	molecule	product	deprotonation enthalpy (eV)
hydroxymethyl	OCC(CO)CCc1ccccc1	[O-]CC(CO)CCc1ccccc1	15.519
trifluoromethyl	OCC(CCc1ccccc1)C(F)(F)F	[O-]CC(CCc1ccccc1)C(F)(F)F	15.623
cyanomethyl	N#CCC(CO)CCc1ccccc1	N#CCC(C[O-])CCc1ccccc1	15.624
hydroxy	OCC(O)CCc1ccccc1	[O-]CC(O)CCc1ccccc1	15.651
chloro	OCC(Cl)CCc1ccccc1	[O-]CC(Cl)CCc1ccccc1	15.700
trimethylsilyl	C[Si](C)(C)C(CO)CCc1ccccc1	C[Si](C)(C)C(C[O-])CCc1ccccc1	15.885
H	OCCCCc1ccccc1	[O-]CCCCc1ccccc1	16.030
methyl	CC(CO)CCc1ccccc1	CC(C[O-])CCc1ccccc1	16.042